Reaction enthalpies from bond strengths, computed (gas phase, 298.15 K, bond dissociation enthalpies in kJ/mol, ±1.7 kJ/mol):

CC#CCS + [H][H] -> CC#CC + S; broken C-S in CC#CCS 257.1, H-H in [H][H] 435.4; formed C-H in CC#CC 379.9, S-H in S 380.5; ΔH 692.5 - 760.4 = -67.9 kJ/mol